Conformers, calculated (gas phase, atoms numbered as in the SMILES, hydrogens last, ±0.4 kJ/mol):

COCCC(N)(O)O

conformer,shape,ΔE (kJ/mol)
1,C1-O2-C3-C4 -176°; O2-C3-C4-C5 63°; C3-C4-C5-N6 175°; C4-C5-N6-H16 -49°; C4-C5-O7-H18 39°; hydrogen bond O7-H···O2 1.89 Å,0.0
2,C1-O2-C3-C4 177°; O2-C3-C4-C5 -63°; C3-C4-C5-N6 -175°; C4-C5-N6-H16 169°; C4-C5-O7-H18 -36°; hydrogen bond O7-H···O2 1.87 Å,5.3
3,C1-O2-C3-C4 174°; O2-C3-C4-C5 -61°; C3-C4-C5-N6 -56°; C4-C5-N6-H16 170°; C4-C5-O7-H18 -145°; hydrogen bond O8-H···O2 1.88 Å,5.5
4,C1-O2-C3-C4 -179°; O2-C3-C4-C5 -63°; C3-C4-C5-N6 69°; C4-C5-N6-H16 -50°; C4-C5-O7-H18 -171°; hydrogen bond N6-H···O2 2.19 Å,5.7
5,C1-O2-C3-C4 -176°; O2-C3-C4-C5 63°; C3-C4-C5-N6 170°; C4-C5-N6-H16 54°; C4-C5-O7-H18 85°; hydrogen bond O8-H···O2 1.91 Å,6.1

COCCC(O)(O)C(=O)O

conformer,shape,ΔE (kJ/mol)
1,C1-O2-C3-C4 172°; O2-C3-C4-C5 -67°; C3-C4-C5-O6 -153°; C4-C5-O6-H18 -138°; C4-C5-O7-H19 -162°; hydrogen bond O6-H···O9 1.92 Å; hydrogen bond O10-H···O2 1.65 Å,0.0
2,C1-O2-C3-C4 175°; O2-C3-C4-C5 -63°; C3-C4-C5-O6 -55°; C4-C5-O6-H18 -159°; C4-C5-O7-H19 -41°; hydrogen bond O7-H···O2 1.90 Å,3.5
3,C1-O2-C3-C4 -176°; O2-C3-C4-C5 63°; C3-C4-C5-O6 -66°; C4-C5-O6-H18 37°; C4-C5-O7-H19 -178°; hydrogen bond O6-H···O2 1.87 Å,5.5
4,C1-O2-C3-C4 -177°; O2-C3-C4-C5 62°; C3-C4-C5-O6 57°; C4-C5-O6-H18 170°; C4-C5-O7-H19 39°; hydrogen bond O7-H···O2 1.84 Å; hydrogen bond O10-H···O7 1.87 Å,6.0
5,C1-O2-C3-C4 83°; O2-C3-C4-C5 67°; C3-C4-C5-O6 37°; C4-C5-O6-H18 161°; C4-C5-O7-H19 134°; hydrogen bond O7-H···O9 1.92 Å; hydrogen bond O10-H···O2 1.67 Å,6.9

COCCC(O)(O)C(=O)OC

conformer,shape,ΔE (kJ/mol)
1,C1-O2-C3-C4 -175°; O2-C3-C4-C5 63°; C3-C4-C5-O6 57°; C4-C5-O6-H19 179°; C4-C5-O7-H20 38°; hydrogen bond O7-H···O2 1.88 Å,0.0
2,C1-O2-C3-C4 176°; O2-C3-C4-C5 -72°; C3-C4-C5-O6 41°; C4-C5-O6-H19 6°; C4-C5-O7-H20 176°; hydrogen bond O6-H···O2 1.87 Å,6.3
3,C1-O2-C3-C4 80°; O2-C3-C4-C5 64°; C3-C4-C5-O6 180°; C4-C5-O6-H19 -156°; C4-C5-O7-H20 -131°; hydrogen bond O7-H···O9 1.98 Å,8.1
4,C1-O2-C3-C4 -80°; O2-C3-C4-C5 -66°; C3-C4-C5-O6 165°; C4-C5-O6-H19 177°; C4-C5-O7-H20 -8°; hydrogen bond O7-H···O2 1.82 Å,11.9

COCCC(O)(O)c1ccc(F)cc1

conformer,shape,ΔE (kJ/mol)
1,C1-O2-C3-C4 -176°; O2-C3-C4-C5 62°; C3-C4-C5-O6 -65°; C4-C5-O6-H22 39°; C4-C5-O7-H23 -175°; hydrogen bond O6-H···O2 1.87 Å,0.0
2,C1-O2-C3-C4 -77°; O2-C3-C4-C5 -61°; C3-C4-C5-O6 62°; C4-C5-O6-H22 -43°; C4-C5-O7-H23 175°; hydrogen bond O6-H···O2 1.90 Å,5.5
3,C1-O2-C3-C4 176°; O2-C3-C4-C5 -70°; C3-C4-C5-O6 174°; C4-C5-O6-H22 -173°; C4-C5-O7-H23 -9°; hydrogen bond O7-H···O2 1.90 Å,10.5
4,C1-O2-C3-C4 -174°; O2-C3-C4-C5 75°; C3-C4-C5-O6 -167°; C4-C5-O6-H22 178°; C4-C5-O7-H23 -8°; hydrogen bond O7-H···O2 1.95 Å,10.6

COCCC(O)(O)c1ccc([N+](=O)[O-])cc1

conformer,shape,ΔE (kJ/mol)
1,C1-O2-C3-C4 177°; O2-C3-C4-C5 -62°; C3-C4-C5-O6 65°; C4-C5-O6-H24 -39°; C4-C5-O7-H25 172°; hydrogen bond O6-H···O2 1.86 Å,0.0
2,C1-O2-C3-C4 -78°; O2-C3-C4-C5 -61°; C3-C4-C5-O6 61°; C4-C5-O6-H24 -42°; C4-C5-O7-H25 172°; hydrogen bond O6-H···O2 1.88 Å,5.8
3,C1-O2-C3-C4 -176°; O2-C3-C4-C5 69°; C3-C4-C5-O6 -57°; C4-C5-O6-H24 11°; C4-C5-O7-H25 168°; hydrogen bond O6-H···O2 1.89 Å,10.8

COc1ccc(C(O)(O)CB(O)O)cc1

conformer,shape,ΔE (kJ/mol)
1,C1-O2-C3-C4 1°; C5-C6-C7-O8 29°; C6-C7-O8-H21 45°; C6-C7-O9-H22 -49°; C6-C7-C10-B11 -178°; hydrogen bond O12-H···O9 1.97 Å,0.0
2,C1-O2-C3-C4 0°; C5-C6-C7-O8 51°; C6-C7-O8-H21 54°; C6-C7-O9-H22 179°; C6-C7-C10-B11 -63°,1.4
3,C1-O2-C3-C4 -179°; C5-C6-C7-O8 -159°; C6-C7-O8-H21 54°; C6-C7-O9-H22 -39°; C6-C7-C10-B11 66°; hydrogen bond O13-H···O8 1.95 Å,10.4
4,C1-O2-C3-C4 -179°; C5-C6-C7-O8 -173°; C6-C7-O8-H21 178°; C6-C7-O9-H22 -54°; C6-C7-C10-B11 62°,11.8